## Bonds broken and formed, calculated (gas phase, 298.15 K, bond dissociation enthalpies in kJ/mol, from a machine-learned potential, ±1.8 kJ/mol)

O=CCPO + OO -> O + O=C(O)CPO; broken H-C in O=CCPO 368, O-O in OO 210; formed H-O in O 496, C-O in O=C(O)CPO 458; ΔH 578 - 954 = -376 kJ/mol

OCCCP + O -> OCCP + CO; broken C-C in OCCCP 354, O-H in O 496; formed C-O in OCCP 387, C-H in CO 402; ΔH 850 - 789 = 61 kJ/mol

OCPCCF + O -> OO + CPCCF; broken O-C in OCPCCF 366, O-H in O 496; formed O-O in OO 210, C-H in CPCCF 405; ΔH 862 - 615 = 247 kJ/mol